Bonds broken and formed, calculated (isolated molecules, 298.15 K, bond dissociation enthalpies in kcal/mol, from a machine-learned potential, ±0.5 kcal/mol)

N#CCn1cccc1 + [H][H] → c1cc[nH]c1 + CC#N; broken N-C in N#CCn1cccc1 67.9, H-H in [H][H] 104.1; formed N-H in c1cc[nH]c1 95.1, C-H in CC#N 96.3; ΔH 172.0 - 191.4 = -19.4 kcal/mol